**Reaction enthalpies from bond strengths, calculated (gas phase, 298.15 K, bond dissociation enthalpies in kcal/mol, ±0.5 kcal/mol)**

OCC1CCCCCC1 + hydrogen chloride, Cl → OC(Cl)C1CCCCCC1 + hydrogen, [H][H]
Broken: C-H in OCC1CCCCCC1 95.1, Cl-H in hydrogen chloride, Cl 103.0
Formed: C-Cl in OC(Cl)C1CCCCCC1 85.2, H-H in hydrogen, [H][H] 104.1
ΔH = 198.1 - 189.3 = 8.8 kcal/mol

OCC1CCCN1 + chloromethane, CCl → methane, C + OC(Cl)C1CCCN1
Broken: H-C in OCC1CCCN1 93.8, C-Cl in chloromethane, CCl 83.6
Formed: H-C in methane, C 104.7, C-Cl in OC(Cl)C1CCCN1 84.8
ΔH = 177.4 - 189.5 = -12.1 kcal/mol

OCC1CCCNC1 + hydrogen peroxide, OO → OCO + OC1CCCNC1
Broken: C-C in OCC1CCCNC1 86.1, O-O in hydrogen peroxide, OO 50.1
Formed: C-O in OCO 98.7, C-O in OC1CCCNC1 98.5
ΔH = 136.2 - 197.2 = -61.0 kcal/mol